Bond strengths of NC(=O)c1ccc2c(C=O)c[nH]c2c1, computed (isolated molecules, 298.15 K, machine-learned potential, ±0.6 kcal/mol)

bond	radicals formed	bond dissociation enthalpy (kcal/mol)
C-H	NC(=O)c1ccc2c([C]=O)c[nH]c2c1 + hydrogen atom ([H])	90.2
N-H	NC(=O)c1ccc2c(c1)[N]C=C2C=O + hydrogen atom ([H])	96.1
C-N	amino radical ([NH2]) + O=[C]c1ccc2c(C=O)c[nH]c2c1	98.2
C-C	N[C]=O + O=Cc1c[nH]c2c[c]ccc12	101.7
C-C	NC(=O)c1ccc2[c]c[nH]c2c1 + formyl radical ([CH]=O)	108.6
N-H	[NH]C(=O)c1ccc2c(C=O)c[nH]c2c1 + hydrogen atom ([H])	110.6
C-H	NC(=O)c1[c]cc2c(C=O)c[nH]c2c1 + hydrogen atom ([H])	111.0
C-H	NC(=O)c1[c]c2[nH]cc(C=O)c2cc1 + hydrogen atom ([H])	113.3
C-H	NC(=O)c1c[c]c2c(C=O)c[nH]c2c1 + hydrogen atom ([H])	114.8
C-H	NC(=O)c1ccc2c(C=O)[c][nH]c2c1 + hydrogen atom ([H])	119.5